**Reaction energies, calculated (isolated molecules, 298.15 K, ±0.8 kcal/mol)**

reaction: ΔH (kcal/mol); Gibbs energy of reaction (kcal/mol); log10 K
COC(=O)CNC(=O)COO + water (O) = methanol (CO) + O=C(O)CNC(=O)COO: 6.2; 5.3; -3.9
COC(=O)CNC(=O)COO + dimethyl sulfide (CSC) = COC(=O)CNC(=O)CO + dimethyl sulfoxide (CS(C)=O): -46.4; -46.7; 34.2
COC(=O)CNC(=O)COP(=O)(OC)OC + chlorine (ClCl) = COC(=O)C(Cl)NC(=O)COP(=O)(OC)OC + hydrogen chloride (Cl): -25.0; -24.8; 18.2
COC(=O)CNC(=O)COP(=O)(OC)OC + water (O) = COC(=O)CNC(=O)CO + COP(=O)(O)OC: 0.9; -2.1; 1.6